## Calculated conformers (gas phase, atoms numbered as in the SMILES, hydrogens last, from a machine-learned potential, ±0.1 kcal/mol)

### O=[N+]([O-])c1cncc(/C=C\[C@H]2CNCCCC[C@@H]2F)n1

| conformer | shape | ΔE (kcal/mol) |
| --- | --- | --- |
| 1 | O1-N2-C4-C5 170°; C7-C8-C9-C10 161°; C9-C10-C11-C12 86° | 0.00 |
| 2 | O1-N2-C4-C5 -1°; C7-C8-C9-C10 168°; C9-C10-C11-C12 84° | 1.21 |
| 3 | O1-N2-C4-C5 -173°; C7-C8-C9-C10 173°; C9-C10-C11-C12 79°; hydrogen bond N13-H···O1 2.26 Å | 2.00 |
| 4 | O1-N2-C4-C5 -174°; C7-C8-C9-C10 -169°; C9-C10-C11-C12 146° | 2.69 |

### C#Cc1ccc2ccc(O)nc2c1

| conformer | shape | ΔE (kcal/mol) |
| --- | --- | --- |
| 1 | C8-C9-O10-H19 180° | 0.00 |
| 2 | C8-C9-O10-H19 -1° | 5.49 |